# Computed electron affinities of radicals (isolated molecules, 298.15 K, from a machine-learned potential, ±0.6 kcal/mol)

| radical | anion | electron affinity (kcal/mol) |
| --- | --- | --- |
| [CH2]C(=O)OCOC(=O)NC[N+](=O)[O-] | [CH2-]C(=O)OCOC(=O)NC[N+](=O)[O-] | 53.8 |
| CC(=O)OCOC(=O)[N]C[N+](=O)[O-] | CC(=O)OCOC(=O)[N-]C[N+](=O)[O-] | 86.9 |